Computed bond lengths and angles of N/C(=C\CO)C1CC1 (gas phase, atoms numbered as in the SMILES, hydrogens last)

bond	length (Å)
N1-C2	1.388
C2=C3	1.346
C3-C4	1.496
C4-O5	1.438
C2-C6	1.483
C6-C7	1.497
C7-C8	1.502
C8-C6	1.510
N1-H9	1.004
N1-H10	1.008
C3-H11	1.079
C4-H12	1.091
C4-H13	1.091
O5-H14	0.960
C6-H15	1.084
C7-H16	1.079
C7-H17	1.079
C8-H18	1.079
C8-H19	1.079

angle	value (degrees)
N1-C2-C3	121.5
N1-C2-C6	114.6
C3-C2-C6	123.8
C2-C3-C4	121.4
C3-C4-O5	113.2
C2-C6-C7	121.5
C2-C6-C8	118.9
C7-C6-C8	59.9
C6-C7-C8	60.5
C7-C8-C6	59.6